Isomers of C9H14O3S, computed (gas phase, 298.15 K, from a machine-learned potential, ±0.2 kcal/mol)

isomer: ΔH relative to the lowest isomer listed (kcal/mol)
C=CO[C@@H](/C=C/C(=C)C)S(C)(=O)=O: 0.0
C=CO[C@@H](/C=C\C(=C)C)S(C)(=O)=O: 4.7